## Tautomers, calculated (gas phase, 298.15 K, ±2 kJ/mol)

tautomer A: tautomer B; ΔH (A to B) (kJ/mol); ΔG (A to B) (kJ/mol)
- OB(O)c1ncn[nH]1: OB(O)c1nc[nH]n1; 42.2; 41.3
- OB(O)c1nnc[nH]1: OB(O)c1nc[nH]n1; 22.5; 21.8
- CC(O)=C1C(=O)OCC1C1CCC1: CC(=O)C1C(=O)OCC1C1CCC1; -1.4; -5.3
- C=C(O)C1=C(O)OCC1C1CCC1: CC(=O)C1C(=O)OCC1C1CCC1; -119.9; -123.4
- CC(=O)C1=C(O)OCC1C1CCC1: CC(=O)C1C(=O)OCC1C1CCC1; -37.0; -39.7
- C=C(O)C1C(=O)OCC1C1CCC1: CC(=O)C1C(=O)OCC1C1CCC1; -50.4; -56.4
- CCc1ccc[nH]c1=O: CCc1cccnc1O; 1.6; 1.9